Calculated positions (Å) and forces (kJ/mol/Å, ±0.9), one bond to hydrogen stretched or pressed. Atoms in the order of the SMILES, hydrogens last

molecule           bond    relaxed length (Å)  length (Å)  force on H, away from its neighbour (kJ/mol/Å)  energy above the relaxed shape (kJ/mol)
N#CCC/N=C\CC(=O)O  C3–H11  1.088               1.197       -255.8                                          15.3
OCSCCl             O1–H6   0.960               0.885       489.8                                           16.9

N#CCC/N=C\CC(=O)O:

atom x y z Fx Fy Fz
N1 0.060 -0.590 2.777 -2.6 1.2 1.8
C2 0.987 -0.760 2.108 8.2 -9.6 -5.7
C3 2.129 -0.920 1.207 45.6 -222.6 -20.4
C4 1.818 -0.328 -0.169 0.9 -12.8 -1.5
N5 0.811 -1.150 -0.813 -2.9 2.4 -1.6
C6 -0.374 -0.705 -0.948 5.0 0.8 2.0
C7 -0.902 0.644 -0.527 -0.6 -1.9 1.1
C8 -2.342 0.835 -0.920 -2.9 3.0 -0.9
O9 -3.022 0.053 -1.529 0.9 0.4 1.1
O10 -2.798 2.031 -0.502 2.3 -2.0 -0.5
H11 2.375 -2.086 1.096 -54.1 248.8 24.7
H12 2.993 -0.425 1.650 2.0 -7.7 -0.4
H13 2.724 -0.382 -0.770 -0.3 0.4 0.1
H14 1.543 0.724 -0.059 -0.4 1.1 2.3
H15 -1.097 -1.366 -1.414 -1.0 -0.5 -0.7
H16 -0.330 1.459 -0.972 0.5 0.5 -0.1
H17 -0.831 0.773 0.555 -0.1 -0.8 -1.3
H18 -3.720 2.087 -0.784 -0.4 -0.5 0.0

OCSCCl:

atom x y z Fx Fy Fz
O1 1.558 0.808 -0.213 -28.7 -131.4 463.4
C2 1.111 -0.521 -0.127 0.5 2.3 12.3
S3 -0.505 -0.797 -0.883 0.1 0.7 -1.3
C4 -1.471 0.257 0.186 -1.1 1.8 0.0
Cl5 -1.684 -0.391 1.840 0.3 -0.1 0.5
H6 1.602 1.027 -1.069 27.9 128.2 -472.0
H7 1.051 -0.762 0.931 -0.3 -1.5 -2.9
H8 1.783 -1.224 -0.622 1.0 1.4 -0.5
H9 -0.993 1.226 0.285 -1.0 -1.5 0.2
H10 -2.457 0.360 -0.254 1.3 -0.1 0.2